Tautomers, calculated (gas phase, 298.15 K, ±2 kJ/mol)

tautomer A: tautomer B | ΔH (A to B) (kJ/mol) | ΔG (A to B) (kJ/mol)
- COCNC(=O)C(N)C(F)(F)F: COCNC(O)=C(N)C(F)(F)F | 71.3 | 72.5
- COCNC(=O)C(N)C(F)(F)F: COCNC(O)C(=N)C(F)(F)F | 100.0 | 101.4
- COCNC(=O)C(N)C(F)(F)F: COCN=C(O)C(N)C(F)(F)F | 49.6 | 50.9
- CN(C)CNC(=O)COO: CN(C)CN=C(O)COO | 45.0 | 46.9
- CN(C)CNC(=O)COO: CN(C)CNC(O)=COO | 101.4 | 97.9
- CCC1CCN(C(C)=O)CC1: C=C(O)N1CCC(CC)CC1 | 99.1 | 99.9
- CC(=O)NC1COC(N(C)C)C1: C=C(O)NC1COC(N(C)C)C1 | 110.6 | 114.0
- CC(=O)NC1COC(N(C)C)C1: CC(O)=NC1COC(N(C)C)C1 | 57.0 | 63.3